Bond lengths and angles, calculated (isolated molecules, atoms numbered as in the SMILES, hydrogens last):

**C#C[C@@H]1CCC[C@@]1(C)CC[C@H](NN)c1ccnc(CN)c1**

bond: length (Å)
C1#C2: 1.207
C2-C3: 1.457
C3-C4: 1.538
C4-C5: 1.547
C5-C6: 1.542
C6-C7: 1.534
C7-C8: 1.528
C7-C9: 1.530
C9-C10: 1.522
C10-C11: 1.536
C11-N12: 1.460
N12-N13: 1.423
C11-C14: 1.508
C14:C15: 1.392
C15:C16: 1.390
C16:N17: 1.333
N17:C18: 1.338
C18-C19: 1.505
C19-N20: 1.459
C18:C21: 1.390
C7-C3: 1.547
C21:C14: 1.392

angle: value (degrees)
C1-C2-C3: 178.6
C2-C3-C4: 115.1
C2-C3-C7: 114.5
C4-C3-C7: 104.1
C3-C4-C5: 104.6
C4-C5-C6: 105.9
C5-C6-C7: 105.3
C6-C7-C8: 109.5
C6-C7-C9: 114.7
C6-C7-C3: 100.2
C8-C7-C9: 107.8
C8-C7-C3: 111.0
C9-C7-C3: 113.4
C7-C9-C10: 116.3

**C#C[C@@H]1CCC[C@]1(C)CC[C@@H](NN)c1ccnc(CN)c1**

bond: length (Å)
C1#C2: 1.207
C2-C3: 1.464
C3-C4: 1.546
C4-C5: 1.546
C5-C6: 1.537
C6-C7: 1.534
C7-C8: 1.529
C7-C9: 1.527
C9-C10: 1.526
C10-C11: 1.533
C11-N12: 1.455
N12-N13: 1.423
C11-C14: 1.511
C14:C15: 1.390
C15:C16: 1.390
C16:N17: 1.333
N17:C18: 1.340
C18-C19: 1.509
C19-N20: 1.459
C18:C21: 1.392
C7-C3: 1.554
C21:C14: 1.392

angle: value (degrees)
C1-C2-C3: 179.6
C2-C3-C4: 111.2
C2-C3-C7: 112.2
C4-C3-C7: 103.9
C3-C4-C5: 106.0
C4-C5-C6: 105.8
C5-C6-C7: 105.8
C6-C7-C8: 110.0
C6-C7-C9: 111.1
C6-C7-C3: 101.6
C8-C7-C9: 110.9
C8-C7-C3: 108.9
C9-C7-C3: 114.0
C7-C9-C10: 114.4

**C#C[C@@H]1CCC[C@]1(C)CC[C@H](NN)c1ccnc(CN)c1**

bond: length (Å)
C1#C2: 1.207
C2-C3: 1.464
C3-C4: 1.543
C4-C5: 1.545
C5-C6: 1.540
C6-C7: 1.537
C7-C8: 1.530
C7-C9: 1.534
C9-C10: 1.529
C10-C11: 1.526
C11-N12: 1.470
N12-N13: 1.422
C11-C14: 1.512
C14:C15: 1.394
C15:C16: 1.387
C16:N17: 1.336
N17:C18: 1.336
C18-C19: 1.510
C19-N20: 1.457
C18:C21: 1.394
C7-C3: 1.555
C21:C14: 1.390

angle: value (degrees)
C1-C2-C3: 178.1
C2-C3-C4: 109.5
C2-C3-C7: 112.2
C4-C3-C7: 103.2
C3-C4-C5: 104.9
C4-C5-C6: 105.9
C5-C6-C7: 106.0
C6-C7-C8: 109.1
C6-C7-C9: 110.3
C6-C7-C3: 100.6
C8-C7-C9: 110.9
C8-C7-C3: 109.6
C9-C7-C3: 115.6
C7-C9-C10: 117.9

**C#C[C@@H]1CCC[C@]1(C)NC(C)=O**

bond: length (Å)
C1#C2: 1.207
C2-C3: 1.458
C3-C4: 1.543
C4-C5: 1.545
C5-C6: 1.534
C6-C7: 1.531
C7-C8: 1.519
C7-N9: 1.463
N9-C10: 1.360
C10-C11: 1.511
C10=O12: 1.220
C7-C3: 1.546

angle: value (degrees)
C1-C2-C3: 177.1
C2-C3-C4: 114.0
C2-C3-C7: 114.0
C4-C3-C7: 104.6
C3-C4-C5: 105.2
C4-C5-C6: 105.7
C5-C6-C7: 105.1
C6-C7-C8: 114.2
C6-C7-N9: 110.5
C6-C7-C3: 100.5
C8-C7-N9: 111.1
C8-C7-C3: 113.0
N9-C7-C3: 106.9
C7-N9-C10: 124.1